## Conformers, calculated (gas phase, atoms numbered as in the SMILES, hydrogens last, from a machine-learned potential, ±0.004 eV)

### C=C[C@@H]1CCN(C(=C)C(N)=O)[C@@H](NC(=O)CC(N)=O)[C@H]1NC

| conformer | shape | energy above the lowest (eV) |
| --- | --- | --- |
| 1 | C1-C2-C3-C4 108°; C5-N6-C7-C8 -122°; N6-C7-C9-N10 29°; C7-C9-N10-H33 15°; N6-C12-N13-C14 -57°; hydrogen bond N10-H···O15 2.09 Å; hydrogen bond N18-H···O15 2.02 Å | 0.000 |
| 2 | C1-C2-C3-C4 -107°; C5-N6-C7-C8 -134°; N6-C7-C9-N10 39°; C7-C9-N10-H33 172°; N6-C12-N13-C14 -68°; hydrogen bond N10-H···O19 1.93 Å; hydrogen bond N18-H···O15 2.08 Å | 0.070 |
| 3 | C1-C2-C3-C4 -120°; C5-N6-C7-C8 -106°; N6-C7-C9-N10 140°; C7-C9-N10-H33 -168°; N6-C12-N13-C14 -132°; hydrogen bond N10-H···O19 2.21 Å; hydrogen bond N13-H···O11 2.08 Å; hydrogen bond N18-H···O15 2.07 Å; hydrogen bond N21-H···O15 2.16 Å | 0.144 |
| 4 | C1-C2-C3-C4 -3°; C5-N6-C7-C8 5°; N6-C7-C9-N10 -139°; C7-C9-N10-H33 176°; N6-C12-N13-C14 75°; hydrogen bond N10-H···O19 2.07 Å; hydrogen bond N13-H···O19 2.20 Å | 0.149 |
| 5 | C1-C2-C3-C4 -125°; C5-N6-C7-C8 -6°; N6-C7-C9-N10 -30°; C7-C9-N10-H33 -172°; N6-C12-N13-C14 -132°; hydrogen bond N13-H···O19 2.15 Å | 0.217 |

### C=C[C@@H]1CCN(C(=C)C(N)=O)[C@H](NC(=O)CC(N)=O)[C@@H]1NC

| conformer | shape | energy above the lowest (eV) |
| --- | --- | --- |
| 1 | C1-C2-C3-C4 -1°; C5-N6-C7-C8 -139°; N6-C7-C9-N10 64°; C7-C9-N10-H33 25°; N6-C12-N13-C14 98°; hydrogen bond N10-H···O15 1.91 Å; hydrogen bond N18-H···O15 2.03 Å | 0.000 |
| 2 | C1-C2-C3-C4 6°; C5-N6-C7-C8 19°; N6-C7-C9-N10 26°; C7-C9-N10-H33 -17°; N6-C12-N13-C14 108° | 0.037 |
| 3 | C1-C2-C3-C4 4°; C5-N6-C7-C8 -106°; N6-C7-C9-N10 162°; C7-C9-N10-H33 -170°; N6-C12-N13-C14 96°; hydrogen bond N13-H···N21 2.13 Å; hydrogen bond N18-H···O15 2.00 Å | 0.078 |
| 4 | C1-C2-C3-C4 -123°; C5-N6-C7-C8 -8°; N6-C7-C9-N10 142°; C7-C9-N10-H33 -175°; N6-C12-N13-C14 166°; hydrogen bond N10-H···O19 2.17 Å; hydrogen bond N13-H···O19 2.13 Å | 0.226 |
| 5 | C1-C2-C3-C4 -121°; C5-N6-C7-C8 -13°; N6-C7-C9-N10 144°; C7-C9-N10-H33 -168°; N6-C12-N13-C14 135°; hydrogen bond N10-H···O19 2.22 Å; hydrogen bond N18-H···O15 2.06 Å | 0.257 |

### C=C[C@@H]1CCN(C(=C)C(N)=O)[C@H](NC(=O)CC(N)=O)[C@H]1NC

| conformer | shape | energy above the lowest (eV) |
| --- | --- | --- |
| 1 | C1-C2-C3-C4 -107°; C5-N6-C7-C8 82°; N6-C7-C9-N10 6°; C7-C9-N10-H33 -17°; N6-C12-N13-C14 107°; hydrogen bond N13-H···O19 2.07 Å; hydrogen bond N18-H···O11 2.26 Å | 0.000 |
| 2 | C1-C2-C3-C4 -107°; C5-N6-C7-C8 -2°; N6-C7-C9-N10 141°; C7-C9-N10-H33 -31°; N6-C12-N13-C14 75°; hydrogen bond N13-H···O19 1.98 Å | 0.176 |
| 3 | C1-C2-C3-C4 -122°; C5-N6-C7-C8 -141°; N6-C7-C9-N10 64°; C7-C9-N10-H33 25°; N6-C12-N13-C14 98°; hydrogen bond N10-H···O15 1.91 Å; hydrogen bond N18-H···O15 2.11 Å | 0.192 |
| 4 | C1-C2-C3-C4 -122°; C5-N6-C7-C8 144°; N6-C7-C9-N10 146°; C7-C9-N10-H33 -8°; N6-C12-N13-C14 163°; hydrogen bond N13-H···O11 1.99 Å; hydrogen bond N18-H···O15 1.97 Å | 0.252 |
| 5 | C1-C2-C3-C4 -1°; C5-N6-C7-C8 -85°; N6-C7-C9-N10 146°; C7-C9-N10-H33 -176°; N6-C12-N13-C14 146°; hydrogen bond N13-H···O19 2.02 Å; hydrogen bond N21-H···O15 2.25 Å | 0.272 |